A relaxed molecule, computed positions (Å). Atoms in the order of the SMILES, hydrogens last

**COC(CO)(OC)C1CC1**

atom x y z
C1 -0.526 2.229 0.482
O2 -0.446 1.044 -0.299
C3 0.298 -0.012 0.245
C4 1.723 0.373 0.655
O5 1.792 1.070 1.880
O6 -0.284 -0.490 1.444
C7 -1.618 -0.958 1.317
C8 0.364 -1.087 -0.815
C9 0.709 -0.715 -2.230
C10 -0.672 -1.196 -1.895
H11 -0.863 2.012 1.495
H12 -1.255 2.861 -0.019
H13 0.433 2.741 0.534
H14 2.146 1.015 -0.116
H15 2.316 -0.546 0.698
H16 1.217 0.593 2.485
H17 -1.667 -1.853 0.696
H18 -2.262 -0.190 0.886
H19 -1.953 -1.195 2.322
H20 0.780 -2.012 -0.441
H21 1.366 -1.376 -2.775
H22 0.818 0.336 -2.446
H23 -0.957 -2.189 -2.208
H24 -1.458 -0.459 -1.895